**Calculated conformers (gas phase, atoms numbered as in the SMILES, hydrogens last, machine-learned potential, ±0.1 kcal/mol)**

CO[C@H]1CCN(S(C)(=O)=O)C1:

{"conformer": "1", "shape": "C1-O2-C3-C4 169°; C5-N6-S7-C8 71°", "delta_e_kcal_per_mol": 0.00}
{"conformer": "2", "shape": "C1-O2-C3-C4 79°; C5-N6-S7-C8 70°", "delta_e_kcal_per_mol": 0.17}
{"conformer": "3", "shape": "C1-O2-C3-C4 171°; C5-N6-S7-C8 -70°", "delta_e_kcal_per_mol": 1.82}
{"conformer": "4", "shape": "C1-O2-C3-C4 174°; C5-N6-S7-C8 75°", "delta_e_kcal_per_mol": 2.08}
{"conformer": "5", "shape": "C1-O2-C3-C4 80°; C5-N6-S7-C8 -69°", "delta_e_kcal_per_mol": 2.27}

CON1CC[C@H](C(C)C)C1:

{"conformer": "1", "shape": "C1-O2-N3-C4 -130°; C5-C6-C7-C8 -173°", "delta_e_kcal_per_mol": 0.00}
{"conformer": "2", "shape": "C1-O2-N3-C4 -126°; C5-C6-C7-C8 179°", "delta_e_kcal_per_mol": 0.35}
{"conformer": "3", "shape": "C1-O2-N3-C4 123°; C5-C6-C7-C8 169°", "delta_e_kcal_per_mol": 1.00}
{"conformer": "4", "shape": "C1-O2-N3-C4 -126°; C5-C6-C7-C8 65°", "delta_e_kcal_per_mol": 1.42}
{"conformer": "5", "shape": "C1-O2-N3-C4 -127°; C5-C6-C7-C8 -64°", "delta_e_kcal_per_mol": 1.57}

CON1CC[C@H](C(N)=O)C1:

{"conformer": "1", "shape": "C1-O2-N3-C4 -130°; C5-C6-C7-N8 -72°; C6-C7-N8-H19 6°; hydrogen bond N8-H···O2 2.03 Å", "delta_e_kcal_per_mol": 0.00}
{"conformer": "2", "shape": "C1-O2-N3-C4 125°; C5-C6-C7-N8 -72°; C6-C7-N8-H19 178°", "delta_e_kcal_per_mol": 0.79}
{"conformer": "3", "shape": "C1-O2-N3-C4 120°; C5-C6-C7-N8 123°; C6-C7-N8-H19 -180°", "delta_e_kcal_per_mol": 1.00}
{"conformer": "4", "shape": "C1-O2-N3-C4 118°; C5-C6-C7-N8 120°; C6-C7-N8-H19 -178°", "delta_e_kcal_per_mol": 1.00}
{"conformer": "5", "shape": "C1-O2-N3-C4 -118°; C5-C6-C7-N8 160°; C6-C7-N8-H19 2°", "delta_e_kcal_per_mol": 2.48}

CON1CC[C@H](C=O)C1:

{"conformer": "1", "shape": "C1-O2-N3-C4 -125°; C5-C6-C7-O8 126°", "delta_e_kcal_per_mol": 0.00}
{"conformer": "2", "shape": "C1-O2-N3-C4 -124°; C5-C6-C7-O8 24°", "delta_e_kcal_per_mol": 0.13}
{"conformer": "3", "shape": "C1-O2-N3-C4 127°; C5-C6-C7-O8 132°", "delta_e_kcal_per_mol": 0.57}
{"conformer": "4", "shape": "C1-O2-N3-C4 124°; C5-C6-C7-O8 118°", "delta_e_kcal_per_mol": 1.18}
{"conformer": "5", "shape": "C1-O2-N3-C4 -122°; C5-C6-C7-O8 127°", "delta_e_kcal_per_mol": 1.30}

CON1CC[C@H](Cl)C1:

{"conformer": "1", "shape": "C1-O2-N3-C4 122°", "delta_e_kcal_per_mol": 0.00}
{"conformer": "2", "shape": "C1-O2-N3-C4 -125°", "delta_e_kcal_per_mol": 1.13}
{"conformer": "3", "shape": "C1-O2-N3-C4 -128°", "delta_e_kcal_per_mol": 1.42}

CON1CC[C@H](N(C)C)C1:

{"conformer": "1", "shape": "C1-O2-N3-C4 118°; C5-C6-N7-C8 -173°", "delta_e_kcal_per_mol": 0.00}
{"conformer": "2", "shape": "C1-O2-N3-C4 -131°; C5-C6-N7-C8 67°", "delta_e_kcal_per_mol": 0.25}
{"conformer": "3", "shape": "C1-O2-N3-C4 -117°; C5-C6-N7-C8 177°", "delta_e_kcal_per_mol": 1.48}
{"conformer": "4", "shape": "C1-O2-N3-C4 -122°; C5-C6-N7-C8 72°", "delta_e_kcal_per_mol": 1.67}
{"conformer": "5", "shape": "C1-O2-N3-C4 117°; C5-C6-N7-C8 -60°", "delta_e_kcal_per_mol": 1.94}